Computed effects of one substituent (gas phase, 298.15 K, ±0.5 kcal/mol)

Bond dissociation enthalpy

substituent,molecule,product,bond dissociation enthalpy (kcal/mol)
nitro,CCCCC[N+](=O)[O-],[CH2]CC + [CH2]C[N+](=O)[O-],90.9
dimethylamino,CCCCCN(C)C,[CH2]CC + [CH2]CN(C)C,88.5
methylthio,CCCCCSC,[CH2]CC + [CH2]CSC,87.9
acetamido,CCCCCNC(C)=O,[CH2]CC + [CH2]CNC(C)=O,89.6
bromo,CCCCCBr,[CH2]CC + [CH2]CBr,87.1

substituent,molecule,product,bond dissociation enthalpy (kcal/mol)
fluoro,CN(C)c1cccc(F)c1,CN(C)c1cc[c]c(F)c1 + [H],116.2
phenyl,CN(C)c1cccc(-c2ccccc2)c1,CN(C)c1cc[c]c(-c2ccccc2)c1 + [H],113.6
chloro,CN(C)c1cccc(Cl)c1,CN(C)c1cc[c]c(Cl)c1 + [H],115.6
ethyl,CCc1cccc(N(C)C)c1,CCc1[c]ccc(N(C)C)c1 + [H],113.6
ethynyl,C#Cc1cccc(N(C)C)c1,C#Cc1[c]ccc(N(C)C)c1 + [H],115.0

Hydration of the carbonyl group with O

substituent,molecule,product,reaction enthalpy (kcal/mol)
chloromethyl,CN(C)C(=O)C(=O)CCl,CN(C)C(=O)C(O)(O)CCl,-10.0
ethyl,CCC(=O)C(=O)N(C)C,CCC(O)(O)C(=O)N(C)C,-8.5
4-methoxyphenyl,COc1ccc(C(=O)C(=O)N(C)C)cc1,COc1ccc(C(O)(O)C(=O)N(C)C)cc1,-5.4
4-(trifluoromethyl)phenyl,CN(C)C(=O)C(=O)c1ccc(C(F)(F)F)cc1,CN(C)C(=O)C(O)(O)c1ccc(C(F)(F)F)cc1,-7.6
H,CN(C)C(=O)C=O,CN(C)C(=O)C(O)O,-12.0